**Bond dissociation enthalpies, computed (isolated molecules, 298.15 K, from a machine-learned potential, ±0.6 kcal/mol)**

**CCNC(=O)c1cccc(CO)c1**

| bond | radicals formed | bond dissociation enthalpy (kcal/mol) |
| --- | --- | --- |
| C-C | methyl radical, [CH3] + [CH2]NC(=O)c1cccc(CO)c1 | 83.2 |
| C-N | ethyl radical, [CH2]C + [NH]C(=O)c1cccc(CO)c1 | 94.3 |
| C-N | CC[NH] + O=[C]c1cccc(CO)c1 | 96.3 |
| C-C | CCN[C]=O + OCc1c[c]ccc1 | 101.1 |
| C-C | CCNC(=O)c1c[c]ccc1 + [CH2]O | 99.4 |
| C-O | [CH2]c1cccc(C(=O)NCC)c1 + hydroxyl radical, [OH] | 81.6 |
| C-H | [CH2]CNC(=O)c1cccc(CO)c1 + hydrogen atom, [H] | 102.4 |
| C-H | C[CH]NC(=O)c1cccc(CO)c1 + hydrogen atom, [H] | 92.3 |
| N-H | CC[N]C(=O)c1cccc(CO)c1 + hydrogen atom, [H] | 106.5 |
| C-H | CCNC(=O)c1[c]ccc(CO)c1 + hydrogen atom, [H] | 110.9 |
| C-H | CCNC(=O)c1c[c]cc(CO)c1 + hydrogen atom, [H] | 112.7 |
| C-H | CCNC(=O)c1cc[c]c(CO)c1 + hydrogen atom, [H] | 112.8 |
| C-H | CCNC(=O)c1cccc([CH]O)c1 + hydrogen atom, [H] | 83.2 |
| O-H | CCNC(=O)c1cccc(C[O])c1 + hydrogen atom, [H] | 104.9 |
| C-H | CCNC(=O)c1[c]c(CO)ccc1 + hydrogen atom, [H] | 111.3 |

**CCNC(=O)c1cccc(Cl)c1**

| bond | radicals formed | bond dissociation enthalpy (kcal/mol) |
| --- | --- | --- |
| C-C | methyl radical, [CH3] + [CH2]NC(=O)c1cccc(Cl)c1 | 83.4 |
| C-N | ethyl radical, [CH2]C + [NH]C(=O)c1cccc(Cl)c1 | 94.6 |
| C-N | CC[NH] + O=[C]c1cccc(Cl)c1 | 96.7 |
| C-C | CCN[C]=O + Clc1c[c]ccc1 | 100.8 |
| C-Cl | CCNC(=O)c1c[c]ccc1 + chlorine atom, [Cl] | 96.7 |
| C-H | [CH2]CNC(=O)c1cccc(Cl)c1 + hydrogen atom, [H] | 102.4 |
| C-H | C[CH]NC(=O)c1cccc(Cl)c1 + hydrogen atom, [H] | 92.5 |
| N-H | CC[N]C(=O)c1cccc(Cl)c1 + hydrogen atom, [H] | 106.3 |
| C-H | CCNC(=O)c1[c]ccc(Cl)c1 + hydrogen atom, [H] | 111.6 |
| C-H | CCNC(=O)c1c[c]cc(Cl)c1 + hydrogen atom, [H] | 113.0 |
| C-H | CCNC(=O)c1cc[c]c(Cl)c1 + hydrogen atom, [H] | 114.6 |
| C-H | CCNC(=O)c1[c]c(Cl)ccc1 + hydrogen atom, [H] | 112.4 |

**CCNC(=O)c1cccc(F)c1**

| bond | radicals formed | bond dissociation enthalpy (kcal/mol) |
| --- | --- | --- |
| C-C | methyl radical, [CH3] + [CH2]NC(=O)c1cccc(F)c1 | 83.4 |
| C-N | ethyl radical, [CH2]C + [NH]C(=O)c1cccc(F)c1 | 94.5 |
| C-N | CC[NH] + O=[C]c1cccc(F)c1 | 96.7 |
| C-C | CCN[C]=O + Fc1c[c]ccc1 | 100.9 |
| C-F | CCNC(=O)c1c[c]ccc1 + fluorine atom, [F] | 126.4 |
| C-H | [CH2]CNC(=O)c1cccc(F)c1 + hydrogen atom, [H] | 102.4 |
| C-H | C[CH]NC(=O)c1cccc(F)c1 + hydrogen atom, [H] | 92.6 |
| N-H | CC[N]C(=O)c1cccc(F)c1 + hydrogen atom, [H] | 106.3 |
| C-H | CCNC(=O)c1[c]ccc(F)c1 + hydrogen atom, [H] | 111.7 |
| C-H | CCNC(=O)c1c[c]cc(F)c1 + hydrogen atom, [H] | 113.1 |
| C-H | CCNC(=O)c1cc[c]c(F)c1 + hydrogen atom, [H] | 115.4 |
| C-H | CCNC(=O)c1[c]c(F)ccc1 + hydrogen atom, [H] | 113.4 |

**CCNC(=O)c1cccc(NC(C)=O)c1**

| bond | radicals formed | bond dissociation enthalpy (kcal/mol) |
| --- | --- | --- |
| C-C | methyl radical, [CH3] + [CH2]NC(=O)c1cccc(NC(C)=O)c1 | 83.0 |
| C-N | ethyl radical, [CH2]C + CC(=O)Nc1cccc(C([NH])=O)c1 | 94.7 |
| C-N | CC[NH] + CC(=O)Nc1cccc([C]=O)c1 | 96.9 |
| C-C | CCN[C]=O + CC(=O)Nc1c[c]ccc1 | 101.9 |
| C-N | CCNC(=O)c1c[c]ccc1 + CC([NH])=O | 110.6 |
| C-N | CCNC(=O)c1cccc([NH])c1 + acetyl radical, C[C]=O | 83.8 |
| C-C | CCNC(=O)c1cccc(N[C]=O)c1 + methyl radical, [CH3] | 88.3 |
| C-H | [CH2]CNC(=O)c1cccc(NC(C)=O)c1 + hydrogen atom, [H] | 102.5 |
| C-H | C[CH]NC(=O)c1cccc(NC(C)=O)c1 + hydrogen atom, [H] | 92.2 |
| N-H | CC[N]C(=O)c1cccc(NC(C)=O)c1 + hydrogen atom, [H] | 106.6 |
| C-H | CCNC(=O)c1[c]ccc(NC(C)=O)c1 + hydrogen atom, [H] | 111.5 |
| C-H | CCNC(=O)c1c[c]cc(NC(C)=O)c1 + hydrogen atom, [H] | 112.9 |
| C-H | CCNC(=O)c1cc[c]c(NC(C)=O)c1 + hydrogen atom, [H] | 113.1 |
| N-H | CCNC(=O)c1cccc([N]C(C)=O)c1 + hydrogen atom, [H] | 96.6 |
| C-H | [CH2]C(=O)Nc1cccc(C(=O)NCC)c1 + hydrogen atom, [H] | 98.0 |
| C-H | CCNC(=O)c1[c]c(NC(C)=O)ccc1 + hydrogen atom, [H] | 110.1 |